# Vibrations, computed (isolated molecules, harmonic)

## C[C@@H](CN(C)C)C[P@](C)[C@@H]1CCSC1, C11H24NPS

Frequencies (harmonic, cm-1): 26, 44, 46, 82, 86, 97, 129, 138, 155, 182, 210, 230, 235, 255, 261, 272, 304, 330, 341, 363, 414, 422, 463, 471, 496, 504, 705, 712, 723, 734, 778, 815, 862, 877, 882, 901, 906, 908, 933, 947, 970, 995, 1034, 1051, 1066, 1072, 1078, 1107, 1110, 1124, 1155, 1156, 1177, 1207, 1220, 1234, 1244, 1262, 1275, 1305, 1307, 1317, 1322, 1332, 1343, 1357, 1377, 1408, 1414, 1443, 1455, 1469, 1473, 1475, 1487, 1493, 1495, 1496, 1503, 1505, 1508, 1508, 1510, 1519, 2927, 2939, 2944, 3007, 3010, 3023, 3024, 3027, 3032, 3052, 3052, 3062, 3067, 3075, 3078, 3098, 3098, 3111, 3114, 3117, 3122, 3122, 3125, 3126
Zero-point energy: 9.234 eV
Entropy at 298.15 K (vibrations below 60 cm^-1 counted as 60): 564.7 J/(mol K)
Rotational constants (GHz): 0.671, 0.323, 0.247

## CS(=O)(=O)CNC(=O)CC(=O)O, C5H9NO5S

Frequencies (harmonic, cm-1): 30, 43, 54, 70, 90, 155, 208, 220, 247, 292, 316, 345, 392, 459, 461, 502, 520, 536, 595, 662, 667, 704, 752, 809, 890, 910, 953, 980, 983, 1028, 1124, 1168, 1175, 1192, 1244, 1282, 1317, 1340, 1365, 1378, 1413, 1446, 1459, 1464, 1472, 1556, 1764, 1816, 3059, 3071, 3081, 3144, 3161, 3167, 3178, 3624, 3766
Zero-point energy: 4.284 eV
Entropy at 298.15 K (vibrations below 60 cm^-1 counted as 60): 476.8 J/(mol K)
Rotational constants (GHz): 1.646, 0.460, 0.419

## CON(SC)C(=O)O, C3H7NO3S

Frequencies (harmonic, cm-1): 83, 87, 98, 149, 180, 216, 264, 281, 430, 438, 490, 594, 672, 706, 721, 771, 959, 974, 987, 1023, 1073, 1183, 1199, 1231, 1343, 1400, 1466, 1467, 1489, 1491, 1518, 1855, 3042, 3048, 3127, 3144, 3155, 3159, 3702
Zero-point energy: 3.051 eV
Entropy at 298.15 K (vibrations below 60 cm^-1 counted as 60): 399.2 J/(mol K)
Rotational constants (GHz): 1.926, 1.768, 1.103

## C[Si](C)(C)COCCO, C6H16O2Si

Frequencies (harmonic, cm-1): 27, 49, 74, 104, 137, 153, 156, 159, 187, 190, 203, 231, 242, 336, 345, 416, 532, 619, 678, 687, 699, 717, 719, 780, 825, 861, 870, 886, 887, 920, 1049, 1097, 1139, 1159, 1239, 1242, 1268, 1288, 1289, 1296, 1315, 1382, 1409, 1447, 1457, 1461, 1461, 1468, 1471, 1478, 1484, 1508, 1514, 2959, 2990, 2998, 3018, 3028, 3029, 3030, 3040, 3109, 3110, 3111, 3112, 3112, 3116, 3119, 3820
Zero-point energy: 5.846 eV
Entropy at 298.15 K (vibrations below 60 cm^-1 counted as 60): 485.9 J/(mol K)
Rotational constants (GHz): 2.395, 0.599, 0.575